Computed forces (±0.009 eV/Å), one bond to hydrogen stretched or pressed. Atoms in the order of the SMILES, hydrogens last

| molecule | bond | relaxed length (Å) | length (Å) | force on H, away from its neighbour (eV/Å) | energy above the relaxed shape (eV) |
| --- | --- | --- | --- | --- | --- |
| S[C@H]1C=C[C@@H](Cl)C=C1 | C8–H15 | 1.08 | 1.00 | 3.89 | 0.16 |
| OCC1=C[C@@H]1C(F)F | C5–H13 | 1.08 | 0.96 | 6.36 | 0.36 |
| C=C[C@@H](S/C=C\C=O)P(C)C | C11–H23 | 1.09 | 0.96 | 6.49 | 0.37 |
| CC[C@@H](O)CC(=O)Cc1ccccc1 | C11–H27 | 1.07 | 0.95 | 6.71 | 0.38 |